Calculated conformers of O=C(N[C@H](CO)C(=O)O)c1ccccc1 (isolated molecules, atoms numbered as in the SMILES, hydrogens last, from a machine-learned potential, ±0.1 kcal/mol)

conformer	shape	energy above the lowest (kcal/mol)
1	O1-C2-N3-C4 -4°; C2-N3-C4-C5 -162°; N3-C4-C5-O6 -55°; C4-C5-O6-H20 -69°; N3-C4-C7-O8 116°; hydrogen bond O6-H···O8 2.18 Å; hydrogen bond O9-H···O1 1.73 Å	0.00
2	O1-C2-N3-C4 5°; C2-N3-C4-C5 -66°; N3-C4-C5-O6 88°; C4-C5-O6-H20 -48°; N3-C4-C7-O8 5°; hydrogen bond O6-H···O1 1.84 Å	3.21
3	O1-C2-N3-C4 -8°; C2-N3-C4-C5 -160°; N3-C4-C5-O6 177°; C4-C5-O6-H20 66°; N3-C4-C7-O8 120°; hydrogen bond O6-H···O8 2.09 Å; hydrogen bond O9-H···O1 1.73 Å	3.49
4	O1-C2-N3-C4 9°; C2-N3-C4-C5 -79°; N3-C4-C5-O6 172°; C4-C5-O6-H20 178°; N3-C4-C7-O8 -10°; hydrogen bond O9-H···O6 1.80 Å	4.26
5	O1-C2-N3-C4 6°; C2-N3-C4-C5 -83°; N3-C4-C5-O6 165°; C4-C5-O6-H20 59°; N3-C4-C7-O8 0°	5.28